Distorted molecules: calculated positions (Å), relaxed positions (Å), forces (eV/Å, ±0.009) and work on the way back, half of force times distance (eV); atoms in the order of the SMILES, hydrogens last

O=CC/C=C/C(F)F

Positions:
O1 -0.820 2.637 0.567
C2 -0.598 2.355 -0.602
C3 -0.425 1.026 -1.155
C4 -0.363 -0.126 -0.027
C5 0.519 -0.912 0.111
C6 0.585 -1.973 1.279
F7 1.787 -1.853 1.880
F8 0.578 -3.197 0.737
H9 -0.590 3.130 -1.441
H10 -1.275 0.763 -1.792
H11 0.419 0.900 -1.722
H12 -1.153 -0.098 0.687
H13 1.432 -1.089 -0.610
H14 -0.147 -1.778 1.908

Relaxed positions:
O1 -0.827 2.670 0.541
C2 -0.645 2.371 -0.612
C3 -0.431 0.960 -1.099
C4 -0.355 -0.042 0.003
C5 0.606 -0.956 0.110
C6 0.629 -1.937 1.224
F7 1.799 -1.841 1.912
F8 0.577 -3.207 0.735
H9 -0.639 3.144 -1.400
H10 -1.269 0.737 -1.771
H11 0.465 0.940 -1.723
H12 -1.134 0.004 0.755
H13 1.415 -1.032 -0.605
H14 -0.191 -1.810 1.928

Forces:
O1 0.396 -0.305 -1.431
C2 -0.671 2.062 0.338
C3 -1.832 -3.859 2.900
C4 -8.108 9.384 -2.661
C5 10.742 -9.685 0.853
C6 3.678 1.537 -5.174
F7 0.154 0.133 0.508
F8 -0.561 -0.616 0.126
H9 0.046 -0.213 1.086
H10 -0.059 0.377 -0.091
H11 2.175 0.148 -1.549
H12 -0.684 0.240 0.394
H13 -1.769 0.651 1.372
H14 -3.507 0.147 3.329

Work:
O1 0.012
C2 0.031
C3 0.214
C4 0.322
C5 0.680
C6 0.251
F7 0.010
F8 0.003
H9 0.020
H10 -0.006
H11 0.054
H12 0.019
H13 0.037
H14 0.108

Sum of the work: 1.754 eV. Energy above the relaxed shape: 1.669 eV

CC/C(=N/O)C(C)=O

Positions:
C1 -1.969 -0.568 -0.504
C2 -1.649 0.195 0.505
C3 -0.285 0.609 0.367
N4 0.092 1.720 0.195
O5 1.571 1.928 0.001
C6 0.951 -0.634 0.503
C7 2.225 -0.834 -0.252
O8 0.591 -1.527 1.420
H9 -2.012 -0.163 -1.635
H10 -1.372 -1.768 -0.610
H11 -3.161 -0.732 -0.540
H12 -2.032 1.193 0.475
H13 -1.748 -0.340 1.533
H14 1.720 2.973 -0.202
H15 2.804 -0.233 0.169
H16 2.023 -0.109 -1.319
H17 2.143 -1.891 -0.423

Relaxed positions:
C1 -2.069 -0.696 -0.574
C2 -1.565 0.240 0.521
C3 -0.107 0.552 0.370
N4 0.205 1.772 0.140
O5 1.589 1.980 0.051
C6 0.858 -0.599 0.549
C7 2.095 -0.704 -0.296
O8 0.564 -1.453 1.359
H9 -1.936 -0.248 -1.558
H10 -1.535 -1.646 -0.552
H11 -3.127 -0.907 -0.437
H12 -2.111 1.180 0.507
H13 -1.708 -0.228 1.496
H14 1.636 2.925 -0.105
H15 2.902 -0.154 0.184
H16 1.943 -0.262 -1.278
H17 2.367 -1.753 -0.375

Forces:
C1 -5.567 -8.887 -10.848
C2 2.537 4.146 8.139
C3 5.326 -7.564 1.026
N4 2.496 7.839 -1.419
O5 -0.752 2.371 -0.288
C6 -4.807 -2.860 4.782
C7 -8.230 -0.811 -6.791
O8 1.851 4.123 -4.354
H9 1.186 -0.315 2.504
H10 -1.923 3.775 0.535
H11 2.390 -0.519 0.592
H12 -1.696 0.388 0.410
H13 -0.062 1.149 -1.589
H14 -1.288 -3.795 0.855
H15 6.346 3.833 3.849
H16 0.568 -2.572 2.630
H17 1.623 -0.301 -0.034

Work:
C1 1.227
C2 0.265
C3 0.691
N4 0.384
O5 0.048
C6 0.283
C7 0.632
O8 0.260
H9 0.155
H10 0.403
H11 0.117
H12 0.071
H13 0.093
H14 0.187
H15 0.491
H16 0.228
H17 0.160

Sum of the work: 5.693 eV. Energy above the relaxed shape: 5.944 eV